**Enthalpies of homolysis, computed (isolated molecules, 298.15 K, ±2 kJ/mol)**

C#CC(=CCC)C1CC1

{"bond": "C-C", "radicals_formed": "C#CC(=C[CH2])C1CC1 + [CH3]", "enthalpy_of_homolysis_kj_per_mol": 291.1}
{"bond": "C-H", "radicals_formed": "C#CC(=C[CH]C)C1CC1 + [H]", "enthalpy_of_homolysis_kj_per_mol": 330.7}
{"bond": "C-H", "radicals_formed": "C#CC(=CCC)[C]1CC1 + [H]", "enthalpy_of_homolysis_kj_per_mol": 404.2}
{"bond": "C-C", "radicals_formed": "C#C[C]=CCC + [CH]1CC1", "enthalpy_of_homolysis_kj_per_mol": 421.6}
{"bond": "C-C", "radicals_formed": "[CH]=C(C#C)C1CC1 + [CH2]C", "enthalpy_of_homolysis_kj_per_mol": 424.6}
{"bond": "C-H", "radicals_formed": "C#CC(=CC[CH2])C1CC1 + [H]", "enthalpy_of_homolysis_kj_per_mol": 425.2}
{"bond": "C-H", "radicals_formed": "C#CC(=CCC)C1[CH]C1 + [H]", "enthalpy_of_homolysis_kj_per_mol": 454.7}
{"bond": "C-H", "radicals_formed": "C#CC(=[C]CC)C1CC1 + [H]", "enthalpy_of_homolysis_kj_per_mol": 458.4}
{"bond": "C-H", "radicals_formed": "[C]#CC(=CCC)C1CC1 + [H]", "enthalpy_of_homolysis_kj_per_mol": 541.3}
{"bond": "C-C", "radicals_formed": "[C]#C + CCC=[C]C1CC1", "enthalpy_of_homolysis_kj_per_mol": 564.9}

C#CC(=COC(C)=O)C1CC1

{"bond": "C-O", "radicals_formed": "C#CC(=C[O])C1CC1 + C[C]=O", "enthalpy_of_homolysis_kj_per_mol": 277.3}
{"bond": "C-C", "radicals_formed": "C#CC(=CO[C]=O)C1CC1 + [CH3]", "enthalpy_of_homolysis_kj_per_mol": 402.3}
{"bond": "C-H", "radicals_formed": "C#CC(=COC(C)=O)[C]1CC1 + [H]", "enthalpy_of_homolysis_kj_per_mol": 408.8}
{"bond": "C-H", "radicals_formed": "C#CC(=COC([CH2])=O)C1CC1 + [H]", "enthalpy_of_homolysis_kj_per_mol": 415.9}
{"bond": "C-O", "radicals_formed": "[CH]=C(C#C)C1CC1 + CC([O])=O", "enthalpy_of_homolysis_kj_per_mol": 425.5}
{"bond": "C-C", "radicals_formed": "C#C[C]=COC(C)=O + [CH]1CC1", "enthalpy_of_homolysis_kj_per_mol": 436.0}
{"bond": "C-H", "radicals_formed": "C#CC(=COC(C)=O)C1[CH]C1 + [H]", "enthalpy_of_homolysis_kj_per_mol": 455.1}
{"bond": "C-H", "radicals_formed": "C#CC(=[C]OC(C)=O)C1CC1 + [H]", "enthalpy_of_homolysis_kj_per_mol": 478.3}
{"bond": "C-H", "radicals_formed": "[C]#CC(=COC(C)=O)C1CC1 + [H]", "enthalpy_of_homolysis_kj_per_mol": 525.8}
{"bond": "C-C", "radicals_formed": "[C]#C + CC(=O)OC=[C]C1CC1", "enthalpy_of_homolysis_kj_per_mol": 574.8}

C#CC=C(C#CC)C1CC1

{"bond": "C-H", "radicals_formed": "C#CC=C(C#C[CH2])C1CC1 + [H]", "enthalpy_of_homolysis_kj_per_mol": 364.8}
{"bond": "C-H", "radicals_formed": "C#CC=C(C#CC)[C]1CC1 + [H]", "enthalpy_of_homolysis_kj_per_mol": 387.0}
{"bond": "C-C", "radicals_formed": "C#CC=[C]C#CC + [CH]1CC1", "enthalpy_of_homolysis_kj_per_mol": 428.0}
{"bond": "C-H", "radicals_formed": "C#C[C]=C(C#CC)C1CC1 + [H]", "enthalpy_of_homolysis_kj_per_mol": 430.3}
{"bond": "C-H", "radicals_formed": "C#CC=C(C#CC)C1[CH]C1 + [H]", "enthalpy_of_homolysis_kj_per_mol": 454.4}
{"bond": "C-C", "radicals_formed": "[C]#CC(=CC#C)C1CC1 + [CH3]", "enthalpy_of_homolysis_kj_per_mol": 511.5}
{"bond": "C-H", "radicals_formed": "[C]#CC=C(C#CC)C1CC1 + [H]", "enthalpy_of_homolysis_kj_per_mol": 524.6}
{"bond": "C-C", "radicals_formed": "C#CC=[C]C1CC1 + [C]#CC", "enthalpy_of_homolysis_kj_per_mol": 567.5}
{"bond": "C-C", "radicals_formed": "[C]#C + [CH]=C(C#CC)C1CC1", "enthalpy_of_homolysis_kj_per_mol": 582.4}

C#CC=C(c1ccc(F)cc1)C1CC1

{"bond": "C-H", "radicals_formed": "C#CC=C([C]1CC1)c1ccc(F)cc1 + [H]", "enthalpy_of_homolysis_kj_per_mol": 382.1}
{"bond": "C-H", "radicals_formed": "C#C[C]=C(c1ccc(F)cc1)C1CC1 + [H]", "enthalpy_of_homolysis_kj_per_mol": 417.7}
{"bond": "C-C", "radicals_formed": "C#CC=[C]c1ccc(F)cc1 + [CH]1CC1", "enthalpy_of_homolysis_kj_per_mol": 440.6}
{"bond": "C-H", "radicals_formed": "C#CC=C(c1ccc(F)cc1)C1[CH]C1 + [H]", "enthalpy_of_homolysis_kj_per_mol": 455.9}
{"bond": "C-H", "radicals_formed": "C#CC=C(c1[c]cc(F)cc1)C1CC1 + [H]", "enthalpy_of_homolysis_kj_per_mol": 466.5}
{"bond": "C-C", "radicals_formed": "C#CC=[C]C1CC1 + Fc1cc[c]cc1", "enthalpy_of_homolysis_kj_per_mol": 478.1}
{"bond": "C-H", "radicals_formed": "C#CC=C(c1c[c]c(F)cc1)C1CC1 + [H]", "enthalpy_of_homolysis_kj_per_mol": 481.5}
{"bond": "C-F", "radicals_formed": "C#CC=C(c1cc[c]cc1)C1CC1 + [F]", "enthalpy_of_homolysis_kj_per_mol": 530.0}
{"bond": "C-H", "radicals_formed": "[C]#CC=C(c1ccc(F)cc1)C1CC1 + [H]", "enthalpy_of_homolysis_kj_per_mol": 530.7}
{"bond": "C-C", "radicals_formed": "[C]#C + [CH]=C(c1ccc(F)cc1)C1CC1", "enthalpy_of_homolysis_kj_per_mol": 580.7}

C#CCC(=CCC(C)=O)C1CC1

{"bond": "C-C", "radicals_formed": "C#CCC(=C[CH2])C1CC1 + C[C]=O", "enthalpy_of_homolysis_kj_per_mol": 286.0}
{"bond": "C-H", "radicals_formed": "C#CCC(=C[CH]C(C)=O)C1CC1 + [H]", "enthalpy_of_homolysis_kj_per_mol": 330.6}
{"bond": "C-H", "radicals_formed": "C#C[CH]C(=CCC(C)=O)C1CC1 + [H]", "enthalpy_of_homolysis_kj_per_mol": 330.7}
{"bond": "C-C", "radicals_formed": "C#CCC(=CC[C]=O)C1CC1 + [CH3]", "enthalpy_of_homolysis_kj_per_mol": 355.2}
{"bond": "C-C", "radicals_formed": "C#C[CH2] + CC(=O)CC=[C]C1CC1", "enthalpy_of_homolysis_kj_per_mol": 358.2}
{"bond": "C-H", "radicals_formed": "C#CCC(=CCC(C)=O)[C]1CC1 + [H]", "enthalpy_of_homolysis_kj_per_mol": 396.8}
{"bond": "C-C", "radicals_formed": "[CH]=C(CC#C)C1CC1 + [CH2]C(C)=O", "enthalpy_of_homolysis_kj_per_mol": 398.7}
{"bond": "C-H", "radicals_formed": "C#CCC(=CCC([CH2])=O)C1CC1 + [H]", "enthalpy_of_homolysis_kj_per_mol": 401.8}
{"bond": "C-H", "radicals_formed": "C#CCC(=CCC(C)=O)C1[CH]C1 + [H]", "enthalpy_of_homolysis_kj_per_mol": 454.8}
{"bond": "C-H", "radicals_formed": "C#CCC(=[C]CC(C)=O)C1CC1 + [H]", "enthalpy_of_homolysis_kj_per_mol": 455.1}
{"bond": "C-C", "radicals_formed": "C#CC[C]=CCC(C)=O + [CH]1CC1", "enthalpy_of_homolysis_kj_per_mol": 456.6}
{"bond": "C-C", "radicals_formed": "[C]#C + [CH2]C(=CCC(C)=O)C1CC1", "enthalpy_of_homolysis_kj_per_mol": 462.2}
{"bond": "C-H", "radicals_formed": "[C]#CCC(=CCC(C)=O)C1CC1 + [H]", "enthalpy_of_homolysis_kj_per_mol": 558.0}

C#CCC(=CSC)C1CC1

{"bond": "C-S", "radicals_formed": "C#CCC(=C[S])C1CC1 + [CH3]", "enthalpy_of_homolysis_kj_per_mol": 269.6}
{"bond": "C-H", "radicals_formed": "C#C[CH]C(=CSC)C1CC1 + [H]", "enthalpy_of_homolysis_kj_per_mol": 320.3}
{"bond": "C-C", "radicals_formed": "C#C[CH2] + CSC=[C]C1CC1", "enthalpy_of_homolysis_kj_per_mol": 359.1}
{"bond": "C-S", "radicals_formed": "[CH]=C(CC#C)C1CC1 + C[S]", "enthalpy_of_homolysis_kj_per_mol": 360.3}
{"bond": "C-H", "radicals_formed": "C#CCC(=CSC)[C]1CC1 + [H]", "enthalpy_of_homolysis_kj_per_mol": 388.1}
{"bond": "C-H", "radicals_formed": "C#CCC(=CS[CH2])C1CC1 + [H]", "enthalpy_of_homolysis_kj_per_mol": 392.6}
{"bond": "C-H", "radicals_formed": "C#CCC(=[C]SC)C1CC1 + [H]", "enthalpy_of_homolysis_kj_per_mol": 429.5}
{"bond": "C-C", "radicals_formed": "[C]#C + [CH2]C(=CSC)C1CC1", "enthalpy_of_homolysis_kj_per_mol": 448.8}
{"bond": "C-H", "radicals_formed": "C#CCC(=CSC)C1[CH]C1 + [H]", "enthalpy_of_homolysis_kj_per_mol": 455.1}
{"bond": "C-C", "radicals_formed": "C#CC[C]=CSC + [CH]1CC1", "enthalpy_of_homolysis_kj_per_mol": 459.9}
{"bond": "C-H", "radicals_formed": "[C]#CCC(=CSC)C1CC1 + [H]", "enthalpy_of_homolysis_kj_per_mol": 557.3}

C#CCC=C(C#CC)C1CC1

{"bond": "C-H", "radicals_formed": "C#C[CH]C=C(C#CC)C1CC1 + [H]", "enthalpy_of_homolysis_kj_per_mol": 314.8}
{"bond": "C-H", "radicals_formed": "C#CCC=C(C#C[CH2])C1CC1 + [H]", "enthalpy_of_homolysis_kj_per_mol": 368.1}
{"bond": "C-C", "radicals_formed": "C#C[CH2] + [CH]=C(C#CC)C1CC1", "enthalpy_of_homolysis_kj_per_mol": 377.7}
{"bond": "C-H", "radicals_formed": "C#CCC=C(C#CC)[C]1CC1 + [H]", "enthalpy_of_homolysis_kj_per_mol": 405.0}
{"bond": "C-C", "radicals_formed": "C#CCC=[C]C#CC + [CH]1CC1", "enthalpy_of_homolysis_kj_per_mol": 423.7}
{"bond": "C-C", "radicals_formed": "[C]#C + [CH2]C=C(C#CC)C1CC1", "enthalpy_of_homolysis_kj_per_mol": 436.4}
{"bond": "C-H", "radicals_formed": "C#CCC=C(C#CC)C1[CH]C1 + [H]", "enthalpy_of_homolysis_kj_per_mol": 454.8}
{"bond": "C-H", "radicals_formed": "C#CC[C]=C(C#CC)C1CC1 + [H]", "enthalpy_of_homolysis_kj_per_mol": 466.1}
{"bond": "C-C", "radicals_formed": "[C]#CC(=CCC#C)C1CC1 + [CH3]", "enthalpy_of_homolysis_kj_per_mol": 508.0}
{"bond": "C-H", "radicals_formed": "[C]#CCC=C(C#CC)C1CC1 + [H]", "enthalpy_of_homolysis_kj_per_mol": 557.1}
{"bond": "C-C", "radicals_formed": "C#CCC=[C]C1CC1 + [C]#CC", "enthalpy_of_homolysis_kj_per_mol": 563.5}

C#CCC=C(C(N)=O)C1CC1

{"bond": "C-H", "radicals_formed": "C#C[CH]C=C(C(N)=O)C1CC1 + [H]", "enthalpy_of_homolysis_kj_per_mol": 321.8}
{"bond": "C-C", "radicals_formed": "C#C[CH2] + [CH]=C(C(N)=O)C1CC1", "enthalpy_of_homolysis_kj_per_mol": 372.3}
{"bond": "C-H", "radicals_formed": "C#CCC=C([C]1CC1)C(N)=O + [H]", "enthalpy_of_homolysis_kj_per_mol": 396.2}
{"bond": "C-C", "radicals_formed": "C#CCC=[C]C1CC1 + N[C]=O", "enthalpy_of_homolysis_kj_per_mol": 398.5}
{"bond": "C-N", "radicals_formed": "C#CCC=C([C]=O)C1CC1 + [NH2]", "enthalpy_of_homolysis_kj_per_mol": 409.9}
{"bond": "C-C", "radicals_formed": "[C]#C + [CH2]C=C(C(N)=O)C1CC1", "enthalpy_of_homolysis_kj_per_mol": 447.9}
{"bond": "C-H", "radicals_formed": "C#CC[C]=C(C(N)=O)C1CC1 + [H]", "enthalpy_of_homolysis_kj_per_mol": 454.4}
{"bond": "C-H", "radicals_formed": "C#CCC=C(C(N)=O)C1[CH]C1 + [H]", "enthalpy_of_homolysis_kj_per_mol": 455.2}
{"bond": "C-C", "radicals_formed": "C#CCC=[C]C(N)=O + [CH]1CC1", "enthalpy_of_homolysis_kj_per_mol": 456.9}
{"bond": "N-H", "radicals_formed": "C#CCC=C(C([NH])=O)C1CC1 + [H]", "enthalpy_of_homolysis_kj_per_mol": 468.8}
{"bond": "C-H", "radicals_formed": "[C]#CCC=C(C(N)=O)C1CC1 + [H]", "enthalpy_of_homolysis_kj_per_mol": 557.0}